Bonds broken and formed, calculated (isolated molecules, 298.15 K, bond dissociation enthalpies in kJ/mol, ±2 kJ/mol):

[N-]=[N+]=NCC(O)CCO + Br → [N-]=[N+]=NCBr + OCCCO: ΔH 42.7 kJ/mol
  broken: C-C in [N-]=[N+]=NCC(O)CCO 325.3, Br-H in Br 364.7
  formed: C-Br in [N-]=[N+]=NCBr 256.2, C-H in OCCCO 391.1